**Enthalpies of homolysis (calculated, gas phase, 298.15 K, ±0.03 eV)**

CCc1cccc(C(=O)OCC(C)C)c1:

bond: radicals formed; enthalpy of homolysis (eV)
- C-H: CCc1cc[c]c(C(=O)OCC(C)C)c1 + [H] (hydrogen atom); 4.934
- C-H: CCc1[c]c(C(=O)OCC(C)C)ccc1 + [H] (hydrogen atom); 4.917
- C-H: CCc1c[c]cc(C(=O)OCC(C)C)c1 + [H] (hydrogen atom); 4.887
- C-H: CCc1[c]ccc(C(=O)OCC(C)C)c1 + [H] (hydrogen atom); 4.882
- C-C: CCc1c[c]ccc1 + CC(C)CO[C]=O; 4.659
- C-C: [CH2]C (ethyl radical) + CC(C)COC(=O)c1c[c]ccc1; 4.448
- C-H: [CH2]C(C)COC(=O)c1cccc(CC)c1 + [H] (hydrogen atom); 4.419
- C-H: [CH2]Cc1cccc(C(=O)OCC(C)C)c1 + [H] (hydrogen atom); 4.412
- C-O: CCc1cccc([C]=O)c1 + CC(C)C[O]; 4.348
- C-H: CCc1cccc(C(=O)O[CH]C(C)C)c1 + [H] (hydrogen atom); 4.252
- C-H: CCc1cccc(C(=O)OC[C](C)C)c1 + [H] (hydrogen atom); 4.212
- C-O: CCc1cccc(C([O])=O)c1 + [CH2]C(C)C; 3.903
- C-C: C[CH]COC(=O)c1cccc(CC)c1 + [CH3] (methyl radical); 3.873
- C-C: [CH2]OC(=O)c1cccc(CC)c1 + C[CH]C (isopropyl radical); 3.827
- C-H: C[CH]c1cccc(C(=O)OCC(C)C)c1 + [H] (hydrogen atom); 3.798
- C-C: [CH3] (methyl radical) + [CH2]c1cccc(C(=O)OCC(C)C)c1; 3.377

CCc1cccc(C(=O)OCC(N)=O)c1:

- N-H: CCc1cccc(C(=O)OCC([NH])=O)c1 + [H] (hydrogen atom); 4.907
- C-H: CCc1cc[c]c(C(=O)OCC(N)=O)c1 + [H] (hydrogen atom); 4.902
- C-H: CCc1c[c]cc(C(=O)OCC(N)=O)c1 + [H] (hydrogen atom); 4.899
- C-H: CCc1[c]ccc(C(=O)OCC(N)=O)c1 + [H] (hydrogen atom); 4.888
- C-H: CCc1[c]c(C(=O)OCC(N)=O)ccc1 + [H] (hydrogen atom); 4.887
- C-C: CCc1c[c]ccc1 + NC(=O)CO[C]=O; 4.690
- C-C: [CH2]C (ethyl radical) + NC(=O)COC(=O)c1c[c]ccc1; 4.464
- C-H: [CH2]Cc1cccc(C(=O)OCC(N)=O)c1 + [H] (hydrogen atom); 4.419
- C-N: CCc1cccc(C(=O)OC[C]=O)c1 + [NH2] (amino radical); 4.330
- C-O: CCc1cccc([C]=O)c1 + NC(=O)C[O]; 4.252
- C-H: CCc1cccc(C(=O)O[CH]C(N)=O)c1 + [H] (hydrogen atom); 4.012
- C-H: C[CH]c1cccc(C(=O)OCC(N)=O)c1 + [H] (hydrogen atom); 3.803
- C-C: [CH2]OC(=O)c1cccc(CC)c1 + N[C]=O; 3.701
- C-O: CCc1cccc(C([O])=O)c1 + [CH2]C(N)=O; 3.660
- C-C: [CH3] (methyl radical) + [CH2]c1cccc(C(=O)OCC(N)=O)c1; 3.386

CCc1cccc(C(=O)OCC=O)c1:

- C-H: CCc1cc[c]c(C(=O)OCC=O)c1 + [H] (hydrogen atom); 4.946
- C-H: CCc1[c]c(C(=O)OCC=O)ccc1 + [H] (hydrogen atom); 4.922
- C-H: CCc1c[c]cc(C(=O)OCC=O)c1 + [H] (hydrogen atom); 4.897
- C-H: CCc1[c]ccc(C(=O)OCC=O)c1 + [H] (hydrogen atom); 4.887
- C-C: CCc1c[c]ccc1 + O=[C]OCC=O; 4.744
- C-C: [CH2]C (ethyl radical) + O=CCOC(=O)c1c[c]ccc1; 4.458
- C-H: [CH2]Cc1cccc(C(=O)OCC=O)c1 + [H] (hydrogen atom); 4.417
- C-O: CCc1cccc([C]=O)c1 + [O]CC=O; 4.339
- C-H: CCc1cccc(C(=O)OC[C]=O)c1 + [H] (hydrogen atom); 3.878
- C-H: CCc1cccc(C(=O)O[CH]C=O)c1 + [H] (hydrogen atom); 3.808
- C-H: C[CH]c1cccc(C(=O)OCC=O)c1 + [H] (hydrogen atom); 3.797
- C-C: [CH2]OC(=O)c1cccc(CC)c1 + [CH]=O (formyl radical); 3.491
- C-O: CCc1cccc(C([O])=O)c1 + [CH2]C=O; 3.452
- C-C: [CH3] (methyl radical) + [CH2]c1cccc(C(=O)OCC=O)c1; 3.418

CCc1cccc(C(=O)OCCN)c1:

- C-H: CCc1cc[c]c(C(=O)OCCN)c1 + [H] (hydrogen atom); 4.919
- C-H: CCc1[c]c(C(=O)OCCN)ccc1 + [H] (hydrogen atom); 4.903
- C-H: CCc1c[c]cc(C(=O)OCCN)c1 + [H] (hydrogen atom); 4.889
- C-H: CCc1[c]ccc(C(=O)OCCN)c1 + [H] (hydrogen atom); 4.876
- C-C: CCc1c[c]ccc1 + NCCO[C]=O; 4.649
- C-C: [CH2]C (ethyl radical) + NCCOC(=O)c1c[c]ccc1; 4.442
- C-H: [CH2]Cc1cccc(C(=O)OCCN)c1 + [H] (hydrogen atom); 4.407
- N-H: CCc1cccc(C(=O)OCC[NH])c1 + [H] (hydrogen atom); 4.359
- C-O: CCc1cccc([C]=O)c1 + NCC[O]; 4.335
- C-H: CCc1cccc(C(=O)O[CH]CN)c1 + [H] (hydrogen atom); 4.239
- C-O: CCc1cccc(C([O])=O)c1 + [CH2]CN; 3.900
- C-H: CCc1cccc(C(=O)OC[CH]N)c1 + [H] (hydrogen atom); 3.855
- C-H: C[CH]c1cccc(C(=O)OCCN)c1 + [H] (hydrogen atom); 3.791
- C-N: [CH2]COC(=O)c1cccc(CC)c1 + [NH2] (amino radical); 3.761
- C-C: [CH2]OC(=O)c1cccc(CC)c1 + [CH2]N; 3.576
- C-C: [CH3] (methyl radical) + [CH2]c1cccc(C(=O)OCCN)c1; 3.373

CCc1cccc(C(=O)OCCl)c1:

- C-H: CCc1cc[c]c(C(=O)OCCl)c1 + [H] (hydrogen atom); 4.993
- C-H: CCc1[c]c(C(=O)OCCl)ccc1 + [H] (hydrogen atom); 4.926
- C-H: CCc1c[c]cc(C(=O)OCCl)c1 + [H] (hydrogen atom); 4.900
- C-H: CCc1[c]ccc(C(=O)OCCl)c1 + [H] (hydrogen atom); 4.887
- C-C: CCc1c[c]ccc1 + O=[C]OCCl; 4.711
- C-C: [CH2]C (ethyl radical) + O=C(OCCl)c1c[c]ccc1; 4.460
- C-H: [CH2]Cc1cccc(C(=O)OCCl)c1 + [H] (hydrogen atom); 4.420
- C-H: CCc1cccc(C(=O)O[CH]Cl)c1 + [H] (hydrogen atom); 4.254
- C-O: CCc1cccc([C]=O)c1 + [O]CCl; 4.192
- C-H: C[CH]c1cccc(C(=O)OCCl)c1 + [H] (hydrogen atom); 3.802
- C-O: CCc1cccc(C([O])=O)c1 + [CH2]Cl; 3.725
- C-Cl: [CH2]OC(=O)c1cccc(CC)c1 + [Cl] (chlorine atom); 3.562
- C-C: [CH3] (methyl radical) + [CH2]c1cccc(C(=O)OCCl)c1; 3.383

CCc1cccc(C(=O)OCF)c1:

- C-F: [CH2]OC(=O)c1cccc(CC)c1 + [F] (fluorine atom); 4.970
- C-H: CCc1cc[c]c(C(=O)OCF)c1 + [H] (hydrogen atom); 4.945
- C-H: CCc1[c]c(C(=O)OCF)ccc1 + [H] (hydrogen atom); 4.928
- C-H: CCc1c[c]cc(C(=O)OCF)c1 + [H] (hydrogen atom); 4.897
- C-H: CCc1[c]ccc(C(=O)OCF)c1 + [H] (hydrogen atom); 4.887
- C-C: CCc1c[c]ccc1 + O=[C]OCF; 4.678
- C-C: [CH2]C (ethyl radical) + O=C(OCF)c1c[c]ccc1; 4.461
- C-H: [CH2]Cc1cccc(C(=O)OCF)c1 + [H] (hydrogen atom); 4.419
- C-H: CCc1cccc(C(=O)O[CH]F)c1 + [H] (hydrogen atom); 4.388
- C-O: CCc1cccc([C]=O)c1 + [O]CF; 4.109
- C-O: CCc1cccc(C([O])=O)c1 + [CH2]F; 4.057
- C-H: C[CH]c1cccc(C(=O)OCF)c1 + [H] (hydrogen atom); 3.801
- C-C: [CH3] (methyl radical) + [CH2]c1cccc(C(=O)OCF)c1; 3.386